Enthalpies of isomers (computed, gas phase, 298.15 K)

C5H6BrNO3 (±1.9 kJ/mol):

{"isomer": "NC(=O)[C@H]1C(=O)OC[C@@H]1Br", "enthalpy_above_the_lowest_of_these_kj_per_mol": 44.8}
{"isomer": "CC(=O)NC(=O)CC(=O)Br", "enthalpy_above_the_lowest_of_these_kj_per_mol": 46.4}
{"isomer": "C=CO[C@H](Br)/C=C/[N+](=O)[O-]", "enthalpy_above_the_lowest_of_these_kj_per_mol": 544.1}
{"isomer": "O=C(/C=C\\C[N+](=O)[O-])CBr", "enthalpy_above_the_lowest_of_these_kj_per_mol": 457.3}
{"isomer": "C=C(CO/C=C\\Br)[N+](=O)[O-]", "enthalpy_above_the_lowest_of_these_kj_per_mol": 557.7}
{"isomer": "O=C(O)N1C[C@H](Br)CC1=O", "enthalpy_above_the_lowest_of_these_kj_per_mol": 0.0}
{"isomer": "NC(=O)[C@H]1C[C@H](Br)OC1=O", "enthalpy_above_the_lowest_of_these_kj_per_mol": 34.5}
{"isomer": "C=C[C@H](Br)O/C=C/[N+](=O)[O-]", "enthalpy_above_the_lowest_of_these_kj_per_mol": 546.0}
{"isomer": "NC(=O)CC(=O)C(=O)CBr", "enthalpy_above_the_lowest_of_these_kj_per_mol": 117.4}
{"isomer": "O=C(O)[C@H]1CC(=O)N(Br)C1", "enthalpy_above_the_lowest_of_these_kj_per_mol": 127.3}
{"isomer": "NC(=O)[C@H]1COC(=O)[C@@H]1Br", "enthalpy_above_the_lowest_of_these_kj_per_mol": 62.8}
{"isomer": "O=C(/C=C/CBr)C[N+](=O)[O-]", "enthalpy_above_the_lowest_of_these_kj_per_mol": 461.0}

C7H11ClF2N2O3S2 (±1.1 kJ/mol):

{"isomer": "NS(=O)(=O)C[C@]1(Cl)C[C@@H]2SCO[C@H]2N1C(F)F", "enthalpy_above_the_lowest_of_these_kj_per_mol": 82.0}
{"isomer": "NS(=O)(=O)C[C@]1(Cl)C[C@H]2SCO[C@H]2N1C(F)F", "enthalpy_above_the_lowest_of_these_kj_per_mol": 12.5}
{"isomer": "NS(=O)(=O)C[C@]1(Cl)C[C@H]2SCO[C@@H]2N1C(F)F", "enthalpy_above_the_lowest_of_these_kj_per_mol": 72.5}
{"isomer": "NS(=O)(=O)C[C@]1(Cl)C[C@@H]2SCO[C@@H]2N1C(F)F", "enthalpy_above_the_lowest_of_these_kj_per_mol": 0.0}

C7H10O4 (±2 kJ/mol):

{"isomer": "COC(=O)[C@H](O)/C=C/C(C)=O", "enthalpy_above_the_lowest_of_these_kj_per_mol": 16.7}
{"isomer": "CC(=O)CC(=O)/C=C(\\O)CO", "enthalpy_above_the_lowest_of_these_kj_per_mol": 0.0}
{"isomer": "CO[C@](O)(CO)c1ccco1", "enthalpy_above_the_lowest_of_these_kj_per_mol": 72.1}

C15H18F2N4O (±1.3 kJ/mol):

{"isomer": "C#Cc1ncc(C(F)(F)NC[C@H]2NC[C@H]3CCCO[C@@H]32)cn1", "enthalpy_above_the_lowest_of_these_kj_per_mol": 10.3}
{"isomer": "C#Cc1ncc(C(F)(F)NC[C@H]2NC[C@@H]3CCCO[C@H]32)cn1", "enthalpy_above_the_lowest_of_these_kj_per_mol": 0.4}
{"isomer": "C#Cc1ncc(C(F)(F)NC[C@H]2NC[C@@H]3CCCO[C@@H]32)cn1", "enthalpy_above_the_lowest_of_these_kj_per_mol": 4.7}
{"isomer": "C#Cc1ncc(C(F)(F)NC[C@H]2NC[C@H]3CCCO[C@H]32)cn1", "enthalpy_above_the_lowest_of_these_kj_per_mol": 0.0}

C9H17NO (±0.9 kJ/mol):

{"isomer": "CC(=O)[C@H]1C[C@H](N)CC[C@H]1C", "enthalpy_above_the_lowest_of_these_kj_per_mol": 8.2}
{"isomer": "CC(=O)[C@H]1C[C@@H](N)CC[C@@H]1C", "enthalpy_above_the_lowest_of_these_kj_per_mol": 0.0}
{"isomer": "CC(=O)[C@H]1C[C@H](N)CC[C@@H]1C", "enthalpy_above_the_lowest_of_these_kj_per_mol": 1.4}
{"isomer": "CC(=O)[C@H]1C[C@@H](N)CC[C@H]1C", "enthalpy_above_the_lowest_of_these_kj_per_mol": 6.7}

C7H10NO2P (±0.9 kJ/mol):

{"isomer": "CP(C)[C@H]1C(=O)OC[C@H]1C#N", "enthalpy_above_the_lowest_of_these_kj_per_mol": 0.7}
{"isomer": "CP(C)[C@H]1C(=O)OC[C@@H]1C#N", "enthalpy_above_the_lowest_of_these_kj_per_mol": 0.0}